**Bonds broken and formed, computed (isolated molecules, 298.15 K, bond dissociation enthalpies in kJ/mol, from a machine-learned potential, ±2 kJ/mol)**

NCCNCCc1ccccc1 + ClCl (chlorine) -> NCl + ClCCNCCc1ccccc1; broken N-C in NCCNCCc1ccccc1 361.5, Cl-Cl in ClCl (chlorine) 242.0; formed N-Cl in NCl 256.4, C-Cl in ClCCNCCc1ccccc1 360.2; ΔH 603.5 - 616.6 = -13.1 kJ/mol

NCCNCCl + ClCl (chlorine) -> Cl (hydrogen chloride) + NC(Cl)CNCCl; broken H-C in NCCNCCl 378.0, Cl-Cl in ClCl (chlorine) 242.0; formed H-Cl in Cl (hydrogen chloride) 431.1, C-Cl in NC(Cl)CNCCl 342.1; ΔH 620.0 - 773.2 = -153.2 kJ/mol